Acidities of COC(=O)C1CCC(C(C)(C)C)CC1, calculated (isolated molecules, 298.15 K, ±2 kJ/mol)

ion formed: atom | deprotonation enthalpy (kJ/mol)
- COC(=O)[C-]1CCC(C(C)(C)C)CC1: C | 1552